Reaction enthalpies from bond strengths (computed, gas phase, 298.15 K, bond dissociation enthalpies in kJ/mol, from a machine-learned potential, ±2 kJ/mol)

OCN1CSCC1Br + CCl → C + OCN1C(Br)CSC1Cl
Broken: H-C in OCN1CSCC1Br 371.0, C-Cl in CCl 349.7
Formed: H-C in C 438.0, C-Cl in OCN1C(Br)CSC1Cl 308.8
ΔH = 720.7 - 746.8 = -26.1 kJ/mol